**Geometry and vibrations of C[S@@](=O)C1=CCC[C@H]1c1ccc(Cl)cc1, C12H13ClOS (calculated, gas phase, Å, at the energy minimum)**

Frequencies (harmonic, cm-1): 26, 44, 58, 104, 121, 155, 188, 206, 235, 247, 284, 302, 338, 345, 388, 416, 428, 508, 522, 578, 639, 644, 692, 725, 741, 792, 842, 845, 847, 868, 891, 932, 949, 964, 970, 979, 984, 1033, 1037, 1047, 1076, 1119, 1121, 1123, 1164, 1198, 1216, 1237, 1254, 1273, 1302, 1319, 1326, 1330, 1351, 1364, 1441, 1450, 1468, 1487, 1504, 1530, 1620, 1644, 1657, 3033, 3044, 3051, 3065, 3090, 3120, 3153, 3158, 3176, 3181, 3210, 3211, 3213
Zero-point energy: 138.9 kcal/mol
Entropy at 298.15 K (vibrations below 60 cm^-1 counted as 60): 501.4 J/(mol K)
Rotational constants (GHz): 0.889, 0.265, 0.233

28
C[S@@](=O)C1=CCC[C@H]1c1ccc(Cl)cc1 C12H13ClOS
C -1.304 -2.368 -0.469
S 0.391 -2.890 -0.173
O 0.819 -3.630 -1.381
C 1.166 -1.298 -0.238
C 2.077 -1.002 -1.167
C 2.696 0.345 -0.912
C 2.271 0.649 0.537
C 1.004 -0.210 0.803
C -0.281 0.573 0.652
C -1.072 0.851 1.764
C -2.250 1.583 1.649
C -2.636 2.045 0.400
Cl -4.105 2.946 0.239
C -1.864 1.787 -0.727
C -0.694 1.052 -0.593
H -1.897 -3.280 -0.481
H -1.349 -1.868 -1.434
H -1.637 -1.708 0.330
H 2.324 -1.659 -1.989
H 2.314 1.086 -1.619
H 3.779 0.330 -1.026
H 3.059 0.321 1.214
H 2.087 1.706 0.720
H 1.027 -0.623 1.813
H -0.770 0.487 2.738
H -2.863 1.790 2.514
H -2.184 2.153 -1.691
H -0.106 0.832 -1.474